# Geometry of C[C@@H]1CCS[C@@]1(N)N(B(O)O)C(=O)c1nnon1, C7H12BN5O4S (computed, isolated molecules, Å, at the energy minimum)

Rotational constants (GHz): 0.544, 0.368, 0.282

30
C7H12BN5O4S
C 1.1851 1.7449 0.2837
H -1.7840 -2.2337 -1.6051
H -1.2998 -2.0681 2.2854
N 0.3482 3.0207 2.2902
C -0.4908 -1.3676 2.0888
H 0.0139 -1.1402 3.0238
H -1.1364 -3.4711 -0.5343
C -0.5074 -0.0472 -0.2839
C -0.1639 -1.5649 -0.3304
N -0.5476 3.8603 2.5235
H -2.1962 -2.2145 0.1101
N 0.7681 0.7002 -0.5057
O -1.2940 4.0394 1.3538
C -1.3970 -2.4156 -0.6043
O 2.3523 2.0894 0.3831
H -2.3822 0.0137 -1.0583
H 3.1187 1.3554 -1.0970
O 2.8182 0.8885 -1.8920
C 0.1904 2.6141 0.9777
H 1.4234 -1.3750 1.1104
N -1.4909 0.4667 -1.2017
B 1.5534 0.4568 -1.7299
C 0.4641 -1.8857 1.0195
H -1.1853 0.3155 -2.1553
H 0.5525 -1.7414 -1.1287
S -1.1978 0.1623 1.4102
O 0.9226 -0.2000 -2.7504
N -0.7852 3.2329 0.3897
H 1.5065 -0.2804 -3.5076
H 0.6411 -2.9552 1.1347